Bonds broken and formed, computed (gas phase, 298.15 K, bond dissociation enthalpies in kJ/mol, from a machine-learned potential, ±2 kJ/mol)

CC(C)c1ncnnc1C(F)F + Cl → CCl + CCc1ncnnc1C(F)F
Broken: C-C in CC(C)c1ncnnc1C(F)F 319.9, Cl-H in Cl 431.1
Formed: C-Cl in CCl 349.7, C-H in CCc1ncnnc1C(F)F 364.6
ΔH = 751.0 - 714.3 = 36.7 kJ/mol